**Geometry, calculated (isolated molecules, Å, at the energy minimum)**

25
C7H11F3O4
C -0.17 -0.45 1.01
C 1.25 1.08 2.51
F -0.70 3.51 -1.44
H 0.53 0.91 3.31
O -1.45 -1.19 -0.91
F 1.24 2.74 -1.96
H 1.45 -1.88 -0.12
H -0.88 0.36 1.14
O -0.31 1.42 -1.05
H 1.43 0.31 -1.25
O 2.21 -0.62 1.14
C 0.36 0.19 -1.39
H 0.96 2.00 2.00
C -0.06 2.44 -1.88
H 0.13 -0.10 -2.41
C -0.16 -0.90 -0.46
H -1.48 -3.15 -0.24
C -2.10 -2.26 -0.25
H -0.49 -1.29 1.63
H -2.39 -1.99 0.77
O 0.65 -2.03 -0.64
H -3.00 -2.45 -0.83
F -0.47 2.19 -3.13
C 1.20 -0.04 1.52
H 2.25 1.18 2.91
SMILES: CO[C@@](O)(COC(F)(F)F)CC(C)=O

22
C6H12N2O2
C 2.10 -0.80 1.41
H 2.84 -1.48 0.98
H 0.96 -1.64 2.68
N 0.82 -0.29 -0.59
H -2.20 -0.04 0.48
H -3.04 -0.28 -1.87
C -2.21 0.84 -0.15
C -1.24 0.87 -1.29
O -0.10 -1.64 1.00
C -0.33 -0.30 -1.49
H 0.04 -0.34 -2.51
H -3.24 1.52 -2.00
H 2.04 1.17 1.81
H 1.58 0.35 -0.73
N 2.63 0.53 1.29
C -2.71 0.70 -1.56
H -0.82 1.84 -1.54
H -2.42 1.77 0.36
H -0.87 -1.23 -1.29
O 1.81 -1.18 2.73
H 3.55 0.57 1.72
C 0.81 -0.94 0.58
SMILES: N[C@@H](O)C(=O)NCC1CC1

16
C4H7ClO2S2
H 1.04 -0.89 2.82
H 0.99 1.80 -2.34
Cl -0.59 0.40 -3.40
S 0.16 -1.20 0.72
C 0.34 -0.30 2.23
H 0.75 0.68 2.02
S -0.40 2.47 -0.05
C -0.95 -0.20 -0.27
H -1.25 -0.88 -1.07
C 0.50 0.87 -2.06
H -0.62 -0.24 2.72
O -0.52 -2.42 1.00
C -0.30 1.04 -0.80
H -1.81 0.03 0.36
O 1.43 -1.22 0.05
H 1.23 0.07 -1.94
SMILES: CS(=O)(=O)CC(=S)CCl

14
C5H3BrN2O3
O 0.03 -2.34 -0.71
N 1.24 -0.54 -1.14
O -1.21 -0.95 1.36
C 1.69 -1.64 -1.81
Br 3.16 -1.60 -2.93
H -1.19 2.99 1.34
N 1.02 -2.74 -1.61
C -0.63 -0.34 0.50
C -0.94 1.97 1.59
C 0.23 -1.04 -0.50
C -0.81 1.17 0.33
H -1.69 1.52 2.23
O -0.91 1.60 -0.79
H 0.01 1.94 2.13
SMILES: CC(=O)C(=O)c1nc(Br)no1

23
C7H10N2O4
H 0.90 0.47 -0.80
N 2.13 -1.84 1.01
O -1.03 1.22 -1.22
H 3.90 -1.18 1.84
H -1.98 -1.04 0.63
H -4.23 2.77 -0.28
C -3.23 2.52 -0.61
N 1.14 -0.37 -0.31
O -0.81 -1.57 -0.99
C 3.36 0.28 0.73
H -3.10 2.76 -1.66
C -1.94 0.58 -0.75
C 0.95 -2.38 0.55
O -3.11 1.10 -0.40
C 0.33 -1.48 -0.26
H 3.00 1.23 1.11
H 3.88 0.47 -0.21
H -2.49 3.04 -0.02
H 0.62 -3.38 0.82
H -2.81 -1.35 -0.90
C -1.93 -0.90 -0.45
O 4.24 -0.30 1.66
C 2.21 -0.65 0.48
SMILES: COC(=O)COc1cnc(CO)[nH]1

24
C6H9N5O3S
H -1.23 -3.63 -1.05
C 1.67 1.49 0.66
S 0.24 -2.22 -0.22
H 3.19 1.38 -0.66
H -1.32 2.41 0.26
C -0.52 0.43 0.12
O 1.60 -1.93 -0.57
C -2.26 1.24 -1.29
H 0.47 2.17 2.54
H 2.29 -0.10 -0.49
O -0.09 -2.61 1.11
N -0.27 -3.38 -1.22
O 1.86 2.62 1.05
N -2.38 0.08 -1.94
H -0.10 -3.15 -2.19
H -0.21 0.79 3.14
N 2.40 0.88 -0.29
H 0.90 -0.31 1.54
C 0.50 0.65 1.23
N -0.12 1.38 2.32
C -1.36 1.46 -0.26
C -0.71 -0.75 -0.60
N -1.60 -0.93 -1.57
H -2.93 2.02 -1.63
SMILES: NC(=O)[C@@H](N)c1ccnnc1S(N)(=O)=O